Calculated electron affinities of radicals (isolated molecules, 298.15 K, ±0.4 kcal/mol)

radical	anion	electron affinity (kcal/mol)
C=CN[N]C1CC1	C=CN[N-]C1CC1	12.7
C=C[N]NC1CC1	C=C[N-]NC1CC1	22.8
[NH]S(=O)(=O)C1(C(=O)c2ccon2)CCCCO1	[NH-]S(=O)(=O)C1(C(=O)c2ccon2)CCCCO1	85.4